**Isomers (calculated, gas phase, 298.15 K, machine-learned potential, ±0.3 kcal/mol)**

C5H8N2O

isomer	enthalpy above the lowest of these (kcal/mol)
COCc1ccn[nH]1	14.5
CN(C)c1cnco1	9.7
NCc1cocc1N	7.0
Cc1oc(N)cc1N	0.0

C13H11NO3

isomer	enthalpy above the lowest of these (kcal/mol)
C/C(=C/c1ccc([N+](=O)[O-])cc1)c1ccco1	2.0
C/C(=C\c1ccc([N+](=O)[O-])cc1)c1ccco1	0.0

C10H9N3

isomer	enthalpy above the lowest of these (kcal/mol)
N#C/C=C\C=N/c1ccc(N)cc1	5.0
N#C/C=C/C=N\c1ccc(N)cc1	4.7
N#C/C=C/C=N/c1ccc(N)cc1	0.4
N#C/C=C\C=N\c1ccc(N)cc1	0.0